## Deprotonation enthalpies of NC(=O)CN(C=O)CC1CCC1 (calculated, isolated molecules, 298.15 K, ±0.5 kcal/mol)

ion formed	atom	deprotonation enthalpy (kcal/mol)
[NH-]C(=O)CN(C=O)CC1CCC1	N	353.0
NC(=O)[CH-]N(C=O)CC1CCC1	C	363.0